Calculated positions (Å) and forces (eV/Å, ±0.009), a distorted molecule. Atoms in the order of the SMILES, hydrogens last

CC#C/C=C\N(C)C[SiH3]

Energy above the relaxed shape: 7.88 eV

atom  x (Å)  y (Å)  z (Å)  Fx (eV/Å)  Fy (eV/Å)  Fz (eV/Å)
C1    -3.42  -1.51  -0.08  8.04       -5.49      7.29
C2    -2.53  -0.59  0.65   1.27       1.93       -2.02
C3    -1.64  0.28   0.60   1.14       1.50       3.48
C4    -0.64  1.40   1.33   -10.65     -1.16      -1.71
C5    0.57   1.45   1.04   8.66       -0.37      -0.57
N6    1.53   0.37   0.60   3.26       18.95      10.48
C7    2.69   0.82   0.18   5.28       9.62       -3.19
C8    1.12   -0.57  0.04   -5.97      -17.47     -7.60
Si9   0.45   -0.49  -1.72  -0.74      -0.01      0.89
H10   -4.20  -1.14  -0.40  -7.69      3.49       -3.68
H11   -2.80  -2.18  -0.62  0.12       0.11       -1.58
H12   -3.62  -2.26  0.77   -0.81      0.90       -1.10
H13   -1.27  2.36   1.60   1.71       -2.29      -0.27
H14   1.09   2.36   1.36   0.27       -0.55      -0.23
H15   3.11   1.86   0.62   -1.52      -2.01      0.35
H16   3.61   0.33   0.25   0.86       -2.17      -0.14
H17   2.77   1.54   -0.98  -0.62      -2.68      1.93
H18   1.98   -1.33  0.06   -1.51      0.02       -0.35
H19   0.38   -0.86  0.75   -1.66      -2.30      -0.13
H20   -0.42  -1.75  -1.80  0.26       0.88       -0.39
H21   -0.17  0.89   -1.77  -0.02      -0.79      -0.50
H22   1.65   -0.57  -2.50  0.30       -0.10      -0.97